Computed positions (Å) and forces (kcal/mol/Å, ±0.2), one bond to hydrogen stretched or pressed. Atoms in the order of the SMILES, hydrogens last

| molecule | bond | relaxed length (Å) | length (Å) | force on H, away from its neighbour (kcal/mol/Å) | energy above the relaxed shape (kcal/mol) |
| --- | --- | --- | --- | --- | --- |
| C=C[C@@H](O/C=C\CF)C(=O)OC | C2–H15 | 1.081 | 1.189 | -64.2 | 3.8 |

# C=C[C@@H](O/C=C\CF)C(=O)OC

atom x y z Fx Fy Fz
C1 2.816 -0.250 -1.040 2.9 1.6 0.5
C2 2.216 0.866 -0.639 31.3 47.6 15.5
C3 0.726 1.026 -0.545 0.3 2.4 0.8
O4 0.094 -0.184 -0.882 1.1 -0.3 0.2
C5 -1.236 -0.086 -1.141 -0.7 0.4 -0.3
C6 -2.023 -1.157 -1.227 0.3 -0.9 0.1
C7 -1.541 -2.546 -1.007 -0.1 0.3 0.2
F8 -1.479 -3.234 -2.222 -0.1 -0.1 0.0
C9 0.386 1.523 0.859 0.0 0.1 -0.4
O10 0.659 2.637 1.225 -0.2 0.2 0.2
O11 -0.210 0.598 1.606 0.1 0.2 0.4
C12 -0.517 1.030 2.940 -0.7 -0.2 -0.3
H13 3.894 -0.303 -1.088 -0.7 -0.1 0.0
H14 2.249 -1.121 -1.331 -0.5 0.3 0.2
H15 2.836 1.829 -0.318 -33.9 -51.8 -17.1
H16 0.407 1.823 -1.225 0.2 -0.1 0.2
H17 -1.612 0.919 -1.296 0.0 0.1 0.0
H18 -3.060 -0.999 -1.485 -0.1 0.2 -0.1
H19 -0.543 -2.550 -0.576 -0.2 -0.1 -0.1
H20 -2.221 -3.106 -0.367 0.2 0.2 0.0
H21 0.395 1.306 3.462 0.2 0.0 0.1
H22 -1.187 1.885 2.911 0.3 -0.3 0.0
H23 -0.993 0.181 3.415 0.1 0.2 0.0